Reaction enthalpies from bond strengths, computed (isolated molecules, 298.15 K, bond dissociation enthalpies in kcal/mol, ±0.5 kcal/mol)

NC(=O)C=CC1CCC1 + [H][H] -> C1CCC1 + C=CC(N)=O; broken C-C in NC(=O)C=CC1CCC1 102.9, H-H in [H][H] 104.1; formed C-H in C1CCC1 99.8, C-H in C=CC(N)=O 110.9; ΔH 207.0 - 210.7 = -3.7 kcal/mol